Effects of one substituent (computed, isolated molecules, 298.15 K, from a machine-learned potential, ±0.02 eV)

Bond dissociation enthalpy:

| substituent | molecule | product | bond dissociation enthalpy (eV) |
| --- | --- | --- | --- |
| ethynyl | C#CC(C=C)OC=N | C#C[C](C=C)OC=N + [H] | 3.420 |
| 4-(trifluoromethyl)phenyl | C=CC(OC=N)c1ccc(C(F)(F)F)cc1 | C=C[C](OC=N)c1ccc(C(F)(F)F)cc1 + [H] | 3.454 |
| acetyl | C=CC(OC=N)C(C)=O | C=C[C](OC=N)C(C)=O + [H] | 3.537 |
| 4-nitrophenyl | C=CC(OC=N)c1ccc([N+](=O)[O-])cc1 | C=C[C](OC=N)c1ccc([N+](=O)[O-])cc1 + [H] | 3.568 |
| methoxycarbonyl | C=CC(OC=N)C(=O)OC | C=C[C](OC=N)C(=O)OC + [H] | 3.580 |
| methylthio | C=CC(OC=N)SC | C=C[C](OC=N)SC + [H] | 3.625 |
| cyclobutyl | C=CC(OC=N)C1CCC1 | C=C[C](OC=N)C1CCC1 + [H] | 3.662 |
| allyl | C=CCC(C=C)OC=N | C=CC[C](C=C)OC=N + [H] | 3.669 |
| tert-butyl | C=CC(OC=N)C(C)(C)C | C=C[C](OC=N)C(C)(C)C + [H] | 3.743 |
| acetamido | C=CC(NC(C)=O)OC=N | C=C[C](NC(C)=O)OC=N + [H] | 3.748 |
| methoxy | C=CC(OC)OC=N | C=C[C](OC)OC=N + [H] | 3.759 |
| acetoxy | C=CC(OC=N)OC(C)=O | C=C[C](OC=N)OC(C)=O + [H] | 3.921 |

| substituent | molecule | product | bond dissociation enthalpy (eV) |
| --- | --- | --- | --- |
| formyl | COC(O)(C=O)CF | CO[C](O)C=O + [CH2]F | 2.981 |
| methylsulfonyl | COC(O)(CF)S(C)(=O)=O | CO[C](O)S(C)(=O)=O + [CH2]F | 3.789 |
| methyl | COC(C)(O)CF | CO[C](C)O + [CH2]F | 3.858 |
| chloro | COC(O)(Cl)CF | CO[C](O)Cl + [CH2]F | 3.897 |
| trifluoromethoxy | COC(O)(CF)OC(F)(F)F | CO[C](O)OC(F)(F)F + [CH2]F | 3.899 |
| H | COC(O)CF | CO[CH]O + [CH2]F | 3.901 |

Deprotonation enthalpy:

| substituent | molecule | product | deprotonation enthalpy (eV) |
| --- | --- | --- | --- |
| nitro | O=CCC[N+](=O)[O-] | O=CC[CH-][N+](=O)[O-] | 15.035 |
| formyl | O=CCCC=O | O=C[CH-]CC=O | 15.352 |
| acetyl | CC(=O)CCC=O | CC(=O)[CH-]CC=O | 15.483 |
| carboxy | O=CCCC(=O)O | O=CC[CH-]C(=O)O | 15.560 |
| methylsulfonyl | CS(=O)(=O)CCC=O | CS(=O)(=O)[CH-]CC=O | 15.572 |
| methoxycarbonyl | COC(=O)CCC=O | COC(=O)[CH-]CC=O | 15.687 |
| cyano | N#CCCC=O | N#C[CH-]CC=O | 15.736 |
| carbamoyl | NC(=O)CCC=O | NC(=O)[CH-]CC=O | 15.814 |
| methylsulfinyl | CS(=O)CCC=O | CS(=O)[CH-]CC=O | 15.892 |